Bond dissociation enthalpy by substituent (calculated, isolated molecules, 298.15 K, ±0.5 kcal/mol):

substituent	molecule	product	bond dissociation enthalpy (kcal/mol)
vinyl	C=CCC(=O)OCC1CC1	C=C[CH]C(=O)OCC1CC1 + [H]	81.5
phenyl	O=C(Cc1ccccc1)OCC1CC1	O=C([CH]c1ccccc1)OCC1CC1 + [H]	84.3
cyclopropyl	O=C(CC1CC1)OCC1CC1	O=C([CH]C1CC1)OCC1CC1 + [H]	90.3
chloro	O=C(CCl)OCC1CC1	O=C([CH]Cl)OCC1CC1 + [H]	91.6
acetyl	CC(=O)CC(=O)OCC1CC1	CC(=O)[CH]C(=O)OCC1CC1 + [H]	92.5
methyl	CCC(=O)OCC1CC1	C[CH]C(=O)OCC1CC1 + [H]	93.7
benzyl	O=C(CCc1ccccc1)OCC1CC1	O=C([CH]Cc1ccccc1)OCC1CC1 + [H]	95.1
methylsulfonyl	CS(=O)(=O)CC(=O)OCC1CC1	CS(=O)(=O)[CH]C(=O)OCC1CC1 + [H]	100.2